## Computed effects of one substituent (gas phase, 298.15 K, ±3 kJ/mol)

### Bond dissociation enthalpy

substituent	molecule	product	bond dissociation enthalpy (kJ/mol)
phenyl	O=S(=O)(O)OCCCCc1ccccc1	O=S(=O)(O)OCCC[CH]c1ccccc1 + [H]	385.8
bromo	O=S(=O)(O)OCCCCBr	O=S(=O)(O)OCCC[CH]Br + [H]	418.1
aminomethyl	NCCCCCOS(=O)(=O)O	NC[CH]CCCOS(=O)(=O)O + [H]	392.3
H	CCCCOS(=O)(=O)O	[CH2]CCCOS(=O)(=O)O + [H]	426.4
methylsulfonyl	CS(=O)(=O)CCCCOS(=O)(=O)O	CS(=O)(=O)[CH]CCCOS(=O)(=O)O + [H]	413.7

### Hydrogenation of the C=O bond with [H][H]

substituent	molecule	product	reaction enthalpy (kJ/mol)
carboxymethyl	O=C(O)CCC(=O)CO	O=C(O)CCC(O)CO	-59.9
phenyl	O=C(CO)Cc1ccccc1	OCC(O)Cc1ccccc1	-65.4
phosphonooxy	O=C(CO)COP(=O)(O)O	O=P(O)(O)OCC(O)CO	-87.7
carbamoyl	NC(=O)CC(=O)CO	NC(=O)CC(O)CO	-72.4
nitrooxy	O=C(CO)CO[N+](=O)[O-]	O=[N+]([O-])OCC(O)CO	-72.5

### Hydrolysis of the C(=O)-N bond with O

substituent	molecule	product	reaction enthalpy (kJ/mol)
hydroxymethyl	CN(CC1CC1)C(=O)CCO	CNCC1CC1 + O=C(O)CCO	29.3
isopropyl	CC(C)CC(=O)N(C)CC1CC1	CC(C)CC(=O)O + CNCC1CC1	22.7
benzyl	CN(CC1CC1)C(=O)CCc1ccccc1	CNCC1CC1 + O=C(O)CCc1ccccc1	30.1
methoxycarbonyl	COC(=O)CC(=O)N(C)CC1CC1	CNCC1CC1 + COC(=O)CC(=O)O	28.2
nitro	CN(CC1CC1)C(=O)C[N+](=O)[O-]	CNCC1CC1 + O=C(O)C[N+](=O)[O-]	36.9